## Conformers (computed, gas phase, atoms numbered as in the SMILES, hydrogens last, machine-learned potential, ±0.1 kcal/mol)

### COC(C[C@H]1CO1)(OC)c1ccc(F)cc1

| conformer | shape | energy above the lowest (kcal/mol) |
| --- | --- | --- |
| 1 | C1-O2-C3-C4 57°; O2-C3-C4-C5 56°; C3-C4-C5-C6 94°; O2-C3-O8-C9 -57°; O2-C3-C10-C11 -17° | 0.00 |
| 2 | C1-O2-C3-C4 173°; O2-C3-C4-C5 62°; C3-C4-C5-C6 95°; O2-C3-O8-C9 62°; O2-C3-C10-C11 -31° | 0.86 |
| 3 | C1-O2-C3-C4 -62°; O2-C3-C4-C5 -63°; C3-C4-C5-C6 96°; O2-C3-O8-C9 58°; O2-C3-C10-C11 -167° | 1.13 |
| 4 | C1-O2-C3-C4 179°; O2-C3-C4-C5 -47°; C3-C4-C5-C6 -167°; O2-C3-O8-C9 60°; O2-C3-C10-C11 143° | 2.07 |
| 5 | C1-O2-C3-C4 -57°; O2-C3-C4-C5 -167°; C3-C4-C5-C6 -146°; O2-C3-O8-C9 54°; O2-C3-C10-C11 25° | 2.45 |

### COc1ccc(C[C@H](C(C)=O)C(=O)O)cc1

| conformer | shape | energy above the lowest (kcal/mol) |
| --- | --- | --- |
| 1 | C1-O2-C3-C4 -180°; C5-C6-C7-C8 -76°; C6-C7-C8-C9 -59°; C7-C8-C9-C10 103°; C7-C8-C12-O13 -91°; hydrogen bond O14-H···O11 1.79 Å | 0.00 |
| 2 | C1-O2-C3-C4 179°; C5-C6-C7-C8 97°; C6-C7-C8-C9 -59°; C7-C8-C9-C10 103°; C7-C8-C12-O13 -92°; hydrogen bond O14-H···O11 1.79 Å | 0.12 |
| 3 | C1-O2-C3-C4 179°; C5-C6-C7-C8 78°; C6-C7-C8-C9 -171°; C7-C8-C9-C10 -105°; C7-C8-C12-O13 38° | 1.55 |
| 4 | C1-O2-C3-C4 -1°; C5-C6-C7-C8 83°; C6-C7-C8-C9 -172°; C7-C8-C9-C10 -86°; C7-C8-C12-O13 41° | 1.61 |
| 5 | C1-O2-C3-C4 1°; C5-C6-C7-C8 -91°; C6-C7-C8-C9 48°; C7-C8-C9-C10 -97°; C7-C8-C12-O13 -3° | 1.74 |